# Calculated conformers (isolated molecules, atoms numbered as in the SMILES, hydrogens last, machine-learned potential, ±0.004 eV)

## CN(C)C[C@@H](O)Cl

conformer: shape, energy above the lowest (eV)
1: C1-N2-C4-C5 144°; N2-C4-C5-O6 -38°; C4-C5-O6-H17 30°; hydrogen bond O6-H···N2 2.01 Å, 0.000
2: C1-N2-C4-C5 73°; N2-C4-C5-O6 42°; C4-C5-O6-H17 -14°; hydrogen bond O6-H···N2 2.06 Å, 0.063
3: C1-N2-C4-C5 150°; N2-C4-C5-O6 71°; C4-C5-O6-H17 -175°, 0.118
4: C1-N2-C4-C5 -73°; N2-C4-C5-O6 67°; C4-C5-O6-H17 -178°, 0.152
5: C1-N2-C4-C5 73°; N2-C4-C5-O6 149°; C4-C5-O6-H17 177°, 0.177

17
CN(C)C[C@@H](O)Cl conformer 1, 0.000 eV
C -0.2927 -1.3352 1.2764
N -0.3694 -0.3087 0.2473
C -1.2682 0.7592 0.6730
C 0.9538 0.1822 -0.1169
C 1.0200 0.4839 -1.6135
O 0.3198 -0.4495 -2.3241
Cl 0.4062 2.1786 -1.9557
H 0.1189 -0.9485 2.2187
H -1.2910 -1.7211 1.4740
H 0.3321 -2.1568 0.9331
H -2.2573 0.3411 0.8496
H -0.9191 1.2336 1.6005
H -1.3415 1.5176 -0.0992
H 1.6691 -0.6235 0.0546
H 1.2667 1.0507 0.4702
H 2.0432 0.5231 -1.9708
H -0.3904 -0.7269 -1.7171

17
CN(C)C[C@@H](O)Cl conformer 2, 0.063 eV
C -1.2815 -0.9033 -0.2040
N -0.0096 -0.4869 0.3693
C 0.8769 -1.6295 0.5219
C 0.6186 0.5531 -0.4302
C -0.1267 1.8706 -0.2450
O -0.4617 2.0695 1.0811
Cl 0.9452 3.1931 -0.8215
H -1.1570 -1.3244 -1.2116
H -1.7351 -1.6584 0.4344
H -1.9624 -0.0564 -0.2620
H 0.4018 -2.3707 1.1614
H 1.1126 -2.1033 -0.4410
H 1.8068 -1.3123 0.9895
H 0.6689 0.3028 -1.4982
H 1.6354 0.6955 -0.0651
H -1.0057 1.9553 -0.8812
H -0.3267 1.2055 1.5023

17
CN(C)C[C@@H](O)Cl conformer 3, 0.118 eV
C 0.8205 -1.5031 -1.1006
N 0.1327 -0.7194 -0.0876
C 0.8943 -0.7450 1.1531
C -0.1069 0.6340 -0.5602
C -1.3589 1.2252 0.0506
O -1.1596 1.4903 1.3939
Cl -1.7587 2.7595 -0.8356
H 1.8132 -1.0959 -1.3452
H 0.2255 -1.5381 -2.0110
H 0.9529 -2.5206 -0.7374
H 0.3870 -0.1640 1.9151
H 1.9077 -0.3373 1.0165
H 0.9826 -1.7747 1.4953
H -0.2672 0.6044 -1.6363
H 0.7352 1.3131 -0.3650
H -2.2138 0.5747 -0.1192
H -1.9864 1.7969 1.7734

17
CN(C)C[C@@H](O)Cl conformer 4, 0.152 eV
C 1.5412 -0.8565 -0.1203
N 0.1063 -0.9747 -0.3061
C -0.5629 -1.3966 0.9062
C -0.5332 0.1388 -0.9713
C -0.6787 1.4185 -0.1596
O 0.5727 1.9584 0.0829
Cl -1.7045 2.5792 -1.1048
H 1.8244 -0.1395 0.6579
H 1.9372 -1.8356 0.1493
H 2.0037 -0.5440 -1.0546
H -0.1766 -2.3695 1.2078
H -0.4192 -0.7073 1.7515
H -1.6321 -1.4969 0.7207
H -1.5358 -0.1671 -1.2715
H 0.0280 0.3851 -1.8730
H -1.2417 1.2632 0.7593
H 0.4714 2.7445 0.6255

## CN(C)C[C@@H](O)c1ccc(F)cc1

1: C1-N2-C4-C5 -161°; N2-C4-C5-O6 50°; C4-C5-O6-H23 -32°; C4-C5-C7-C8 83°; hydrogen bond O6-H···N2 2.12 Å, 0.000
2: C1-N2-C4-C5 -88°; N2-C4-C5-O6 -46°; C4-C5-O6-H23 32°; C4-C5-C7-C8 62°; hydrogen bond O6-H···N2 2.07 Å, 0.072
3: C1-N2-C4-C5 -76°; N2-C4-C5-O6 178°; C4-C5-O6-H23 174°; C4-C5-C7-C8 105°, 0.167

## COC(=O)[C@@H](O)CB(O)O

1: C1-O2-C3-O4 0°; O2-C3-C5-O6 169°; C3-C5-O6-H15 11°; C3-C5-C7-B8 -172°; C5-C7-B8-O9 -150°; hydrogen bond O6-H···O4 2.03 Å; hydrogen bond O10-H···O6 1.92 Å, 0.000
2: C1-O2-C3-O4 -2°; O2-C3-C5-O6 158°; C3-C5-O6-H15 26°; C3-C5-C7-B8 76°; C5-C7-B8-O9 -21°; hydrogen bond O6-H···O4 2.13 Å, 0.153
3: C1-O2-C3-O4 0°; O2-C3-C5-O6 -168°; C3-C5-O6-H15 -24°; C3-C5-C7-B8 -62°; C5-C7-B8-O9 149°; hydrogen bond O6-H···O4 2.08 Å; hydrogen bond O10-H···O6 1.99 Å, 0.154
4: C1-O2-C3-O4 0°; O2-C3-C5-O6 -27°; C3-C5-O6-H15 35°; C3-C5-C7-B8 -179°; C5-C7-B8-O9 28°; hydrogen bond O9-H···O6 1.94 Å, 0.232
5: C1-O2-C3-O4 0°; O2-C3-C5-O6 175°; C3-C5-O6-H15 0°; C3-C5-C7-B8 -177°; C5-C7-B8-O9 118°; hydrogen bond O6-H···O4 2.05 Å, 0.304

19
COC(=O)[C@@H](O)CB(O)O conformer 1, 0.000 eV
C -3.2857 0.2126 -0.6527
O -2.0433 -0.0782 0.0053
C -1.0479 -0.4139 -0.8076
O -1.1378 -0.4881 -2.0105
C 0.2435 -0.6795 -0.0663
O 1.1591 -1.2624 -0.9769
C 0.8020 0.6093 0.5380
B 2.2500 0.4487 1.1612
O 2.5817 1.2473 2.2143
O 3.1699 -0.4266 0.6802
H -3.1686 1.0685 -1.3114
H -3.6111 -0.6464 -1.2319
H -3.9882 0.4315 0.1420
H 0.0373 -1.4026 0.7254
H 0.7666 -1.1683 -1.8553
H 0.1099 0.9927 1.2873
H 0.8591 1.3643 -0.2537
H 3.4909 1.1027 2.4864
H 2.8125 -0.9119 -0.0740

19
COC(=O)[C@@H](O)CB(O)O conformer 2, 0.153 eV
C -2.4336 -1.0330 0.8510
O -1.4115 -0.0820 0.5022
C -0.2917 -0.1611 1.2404
O -0.1522 -0.9353 2.1510
C 0.7865 0.8026 0.7892
O 1.6697 1.0086 1.8667
C 1.5240 0.2680 -0.4437
B 0.8318 0.3443 -1.8668
O -0.5051 0.4591 -2.0976
O 1.6640 0.2916 -2.9443
H -2.0549 -2.0441 0.7353
H -2.7457 -0.8767 1.8788
H -3.2507 -0.8442 0.1652
H 0.3198 1.7621 0.5602
H 1.6140 0.2256 2.4257
H 1.8362 -0.7631 -0.2484
H 2.4525 0.8378 -0.5066
H -1.0260 0.4210 -1.2900
H 1.1729 0.3187 -3.7684

19
COC(=O)[C@@H](O)CB(O)O conformer 3, 0.154 eV
C 0.4531 0.2394 -2.8079
O 0.1064 0.6450 -1.4738
C -0.7728 -0.1462 -0.8652
O -1.2653 -1.1311 -1.3601
C -1.1440 0.3435 0.5234
O -1.8497 -0.6932 1.1808
C 0.0543 0.7677 1.3656
B 1.0969 -0.3935 1.6792
O 2.4309 -0.1500 1.8305
O 0.7025 -1.6792 1.8293
H 0.9306 -0.7358 -2.7858
H 1.1377 0.9963 -3.1704
H -0.4376 0.1920 -3.4278
H -1.8080 1.2018 0.3705
H -2.2303 -1.2433 0.4834
H -0.3407 1.1400 2.3152
H 0.5336 1.6174 0.8780
H 2.6587 0.7673 1.6889
H -0.2563 -1.7380 1.7463

19
COC(=O)[C@@H](O)CB(O)O conformer 4, 0.232 eV
C -0.4170 -3.0244 1.2241
O -0.6484 -1.6386 0.9326
C -0.3453 -1.2734 -0.3245
O 0.0928 -2.0222 -1.1557
C -0.5543 0.2116 -0.5372
O -1.5365 0.7458 0.3398
C 0.7901 0.9340 -0.4026
B 0.6955 2.5145 -0.5836
O -0.4248 3.2073 -0.2776
O 1.7521 3.2491 -1.0362
H -0.9926 -3.6471 0.5459
H -0.7408 -3.1657 2.2481
H 0.6389 -3.2555 1.1154
H -0.9416 0.3325 -1.5473
H -1.4614 0.2837 1.1795
H 1.1959 0.7238 0.5938
H 1.4892 0.4937 -1.1176
H -1.1041 2.6154 0.0655
H 2.5121 2.7154 -1.2625

## COC(=O)[C@@H](O)CC(F)(F)F

1: C1-O2-C3-O4 -3°; O2-C3-C5-O6 177°; C3-C5-O6-H16 5°; C3-C5-C7-C8 -58°; C5-C7-C8-F9 56°; hydrogen bond O6-H···O4 2.06 Å, 0.000
2: C1-O2-C3-O4 -4°; O2-C3-C5-O6 147°; C3-C5-O6-H16 29°; C3-C5-C7-C8 62°; C5-C7-C8-F9 50°; hydrogen bond O6-H···O4 2.17 Å, 0.026

18
COC(=O)[C@@H](O)CC(F)(F)F conformer 1, 0.000 eV
C -2.3461 -0.0687 1.4668
O -1.5311 0.2374 0.3244
C -0.3453 0.7609 0.6173
O 0.0388 1.0295 1.7272
C 0.4914 1.0193 -0.6237
O 1.6974 1.6262 -0.2595
C 0.7198 -0.2379 -1.4617
C 1.3904 -1.3833 -0.7466
F 0.7192 -1.7421 0.3611
F 1.4345 -2.4607 -1.5419
F 2.6402 -1.1137 -0.3770
H -1.8204 -0.7596 2.1196
H -3.2452 -0.5215 1.0676
H -2.5795 0.8407 2.0130
H -0.0883 1.7052 -1.2488
H 1.7120 1.6526 0.7057
H -0.2345 -0.6077 -1.8318
H 1.3467 0.0233 -2.3117

18
COC(=O)[C@@H](O)CC(F)(F)F conformer 2, 0.026 eV
C -2.6037 0.5904 -0.5985
O -1.2650 0.1497 -0.8745
C -0.3113 0.9183 -0.3678
O -0.4922 1.9584 0.2176
C 1.0788 0.3518 -0.5909
O 1.9819 1.4175 -0.7508
C 1.5368 -0.5033 0.5957
C 0.7117 -1.7288 0.8823
F 0.5036 -2.4669 -0.2136
F 1.3225 -2.5115 1.7787
F -0.4905 -1.4211 1.3900
H -3.2499 -0.1546 -1.0459
H -2.7603 0.6448 0.4751
H -2.7721 1.5679 -1.0407
H 1.0823 -0.2418 -1.5022
H 1.6234 2.1550 -0.2425
H 1.5508 0.1051 1.4991
H 2.5531 -0.8308 0.3890

## COC(=O)[C@@H](O)C[C@@H]1CO1

1: C1-O2-C3-O4 -7°; O2-C3-C5-O6 175°; C3-C5-O6-H15 1°; C3-C5-C7-C8 -58°; C5-C7-C8-C9 145°; hydrogen bond O6-H···O4 2.03 Å, 0.000
2: C1-O2-C3-O4 0°; O2-C3-C5-O6 173°; C3-C5-O6-H15 5°; C3-C5-C7-C8 179°; C5-C7-C8-C9 -96°; hydrogen bond O6-H···O4 2.05 Å, 0.062
3: C1-O2-C3-O4 0°; O2-C3-C5-O6 -179°; C3-C5-O6-H15 -3°; C3-C5-C7-C8 -56°; C5-C7-C8-C9 -92°; hydrogen bond O6-H···O4 2.05 Å, 0.066
4: C1-O2-C3-O4 0°; O2-C3-C5-O6 175°; C3-C5-O6-H15 3°; C3-C5-C7-C8 77°; C5-C7-C8-C9 136°; hydrogen bond O6-H···O4 2.03 Å, 0.093
5: C1-O2-C3-O4 6°; O2-C3-C5-O6 -15°; C3-C5-O6-H15 15°; C3-C5-C7-C8 -66°; C5-C7-C8-C9 141°, 0.108

## COC(=O)[C@@H](O)C[C@H]1CO1

1: C1-O2-C3-O4 0°; O2-C3-C5-O6 176°; C3-C5-O6-H15 1°; C3-C5-C7-C8 179°; C5-C7-C8-C9 -145°; hydrogen bond O6-H···O4 2.05 Å, 0.000
2: C1-O2-C3-O4 -9°; O2-C3-C5-O6 178°; C3-C5-O6-H15 -10°; C3-C5-C7-C8 -51°; C5-C7-C8-C9 -24°; hydrogen bond O6-H···O4 2.05 Å, 0.002
3: C1-O2-C3-O4 -1°; O2-C3-C5-O6 178°; C3-C5-O6-H15 -2°; C3-C5-C7-C8 -58°; C5-C7-C8-C9 95°; hydrogen bond O6-H···O4 2.05 Å, 0.014
4: C1-O2-C3-O4 -8°; O2-C3-C5-O6 155°; C3-C5-O6-H15 23°; C3-C5-C7-C8 59°; C5-C7-C8-C9 -152°; hydrogen bond O6-H···O4 2.14 Å, 0.025
5: C1-O2-C3-O4 0°; O2-C3-C5-O6 177°; C3-C5-O6-H15 0°; C3-C5-C7-C8 177°; C5-C7-C8-C9 93°; hydrogen bond O6-H···O4 2.04 Å, 0.031